# Bonds broken and formed (computed, gas phase, 298.15 K, bond dissociation enthalpies in kcal/mol, ±0.5 kcal/mol)

CN(CS(C)(=O)=O)N=O + ClCl (chlorine) → CN(CS(=O)(=O)CCl)N=O + Cl (hydrogen chloride): ΔH -21.8 kcal/mol
  broken: C-H in CN(CS(C)(=O)=O)N=O 104.7, Cl-Cl in ClCl (chlorine) 57.8
  formed: C-Cl in CN(CS(=O)(=O)CCl)N=O 81.3, H-Cl in Cl (hydrogen chloride) 103.0

CN(C[N+](=O)[O-])N=O + Br (hydrogen bromide) → CN(CBr)N=O + O=[NH+][O-]: ΔH 6.0 kcal/mol
  broken: C-N in CN(C[N+](=O)[O-])N=O 48.7, Br-H in Br (hydrogen bromide) 87.2
  formed: C-Br in CN(CBr)N=O 59.5, N-H in O=[NH+][O-] 70.4

CN(C[SiH3])N=O + ClCl (chlorine) → O=NN(C[SiH3])CCl + Cl (hydrogen chloride): ΔH -27.8 kcal/mol
  broken: C-H in CN(C[SiH3])N=O 91.1, Cl-Cl in ClCl (chlorine) 57.8
  formed: C-Cl in O=NN(C[SiH3])CCl 73.7, H-Cl in Cl (hydrogen chloride) 103.0